## Computed conformers (gas phase, atoms numbered as in the SMILES, hydrogens last, ±0.4 kJ/mol)

### COCc1ccc(C(C)C)[nH]1

| conformer | shape | energy above the lowest (kJ/mol) |
| --- | --- | --- |
| 1 | C1-O2-C3-C4 -66°; O2-C3-C4-C5 130°; C6-C7-C8-C9 -113° | 0.0 |
| 2 | C1-O2-C3-C4 65°; O2-C3-C4-C5 -124°; C6-C7-C8-C9 -69° | 2.3 |
| 3 | C1-O2-C3-C4 176°; O2-C3-C4-C5 140°; C6-C7-C8-C9 -116° | 3.4 |
| 4 | C1-O2-C3-C4 177°; O2-C3-C4-C5 137°; C6-C7-C8-C9 108° | 4.4 |
| 5 | C1-O2-C3-C4 180°; O2-C3-C4-C5 180°; C6-C7-C8-C9 -118° | 6.8 |

### C[C@H](OC(F)(F)F)n1cccc1F

| conformer | shape | energy above the lowest (kJ/mol) |
| --- | --- | --- |
| 1 | C1-C2-O3-C4 153°; C2-O3-C4-F5 61°; C1-C2-N8-C9 51° | 0.0 |
| 2 | C1-C2-O3-C4 147°; C2-O3-C4-F5 58°; C1-C2-N8-C9 -125° | 4.5 |
| 3 | C1-C2-O3-C4 -42°; C2-O3-C4-F5 -166°; C1-C2-N8-C9 32° | 12.3 |
| 4 | C1-C2-O3-C4 -85°; C2-O3-C4-F5 167°; C1-C2-N8-C9 -154° | 18.9 |

### CC(=O)Nc1ccc([SiH3])cc1

| conformer | shape | energy above the lowest (kJ/mol) |
| --- | --- | --- |
| 1 | C1-C2-N4-C5 -177°; C2-N4-C5-C6 -3° | 0.0 |
| 2 | C1-C2-N4-C5 2°; C2-N4-C5-C6 -46° | 10.8 |

### C=C[C@H]1S[C@H]2CCCC[C@]2(OC(F)(F)F)N1C(N)=O

| conformer | shape | energy above the lowest (kJ/mol) |
| --- | --- | --- |
| 1 | C1-C2-C3-S4 112°; C9-C10-O11-C12 -60°; C10-O11-C12-F13 -162°; C10-N16-C17-N18 171°; N16-C17-N18-H33 -37°; S4 on C5 equatorial; O11 on C10 axial; N16 on C10 equatorial | 0.0 |
| 2 | C1-C2-C3-S4 -119°; C9-C10-O11-C12 -56°; C10-O11-C12-F13 88°; C10-N16-C17-N18 -176°; N16-C17-N18-H33 -171°; S4 on C5 equatorial; O11 on C10 axial; N16 on C10 equatorial | 9.0 |
| 3 | C1-C2-C3-S4 -10°; C9-C10-O11-C12 -61°; C10-O11-C12-F13 -42°; C10-N16-C17-N18 16°; N16-C17-N18-H33 171°; S4 on C5 equatorial; O11 on C10 axial; N16 on C10 equatorial | 18.0 |
| 4 | C1-C2-C3-S4 108°; C9-C10-O11-C12 179°; C10-O11-C12-F13 -74°; C10-N16-C17-N18 26°; N16-C17-N18-H33 29°; S4 on C5 equatorial; O11 on C10 axial; N16 on C10 equatorial | 19.2 |

### C=C[C@H]1S[C@H]2CCCC[C@@]2(OC(F)(F)F)N1C(N)=O

| conformer | shape | energy above the lowest (kJ/mol) |
| --- | --- | --- |
| 1 | C1-C2-C3-S4 -120°; C9-C10-O11-C12 -35°; C10-O11-C12-F13 -169°; C10-N16-C17-N18 -168°; N16-C17-N18-H33 -30°; S4 on C5 equatorial; O11 on C10 equatorial; N16 on C10 axial | 0.0 |
| 2 | C1-C2-C3-S4 97°; C9-C10-O11-C12 -169°; C10-O11-C12-F13 -40°; C10-N16-C17-N18 9°; N16-C17-N18-H33 -168°; S4 on C5 axial; O11 on C10 axial; N16 on C10 equatorial; hydrogen bond N18-H···O11 2.05 Å | 3.7 |
| 3 | C1-C2-C3-S4 16°; C9-C10-O11-C12 -83°; C10-O11-C12-F13 162°; C10-N16-C17-N18 2°; N16-C17-N18-H33 -172°; S4 on C5 equatorial; O11 on C10 equatorial; N16 on C10 axial; hydrogen bond N18-H···O11 2.12 Å | 5.7 |
| 4 | C1-C2-C3-S4 -126°; C9-C10-O11-C12 -175°; C10-O11-C12-F13 71°; C10-N16-C17-N18 2°; N16-C17-N18-H33 -169°; hydrogen bond N18-H···O11 2.12 Å | 9.7 |
| 5 | C1-C2-C3-S4 -118°; C9-C10-O11-C12 -180°; C10-O11-C12-F13 -169°; C10-N16-C17-N18 -174°; N16-C17-N18-H33 -34° | 12.6 |

### C=C[C@H]1S[C@@H]2CCCC[C@@]2(OC(F)(F)F)N1C(N)=O

| conformer | shape | energy above the lowest (kJ/mol) |
| --- | --- | --- |
| 1 | C1-C2-C3-S4 -110°; C9-C10-O11-C12 75°; C10-O11-C12-F13 -177°; C10-N16-C17-N18 -176°; N16-C17-N18-H33 -171°; S4 on C5 equatorial; O11 on C10 axial; N16 on C10 equatorial | 0.0 |
| 2 | C1-C2-C3-S4 -112°; C9-C10-O11-C12 171°; C10-O11-C12-F13 -38°; C10-N16-C17-N18 -177°; N16-C17-N18-H33 -33°; S4 on C5 equatorial; O11 on C10 axial; N16 on C10 equatorial | 4.6 |
| 3 | C1-C2-C3-S4 15°; C9-C10-O11-C12 76°; C10-O11-C12-F13 65°; C10-N16-C17-N18 -169°; N16-C17-N18-H33 170°; S4 on C5 equatorial; O11 on C10 axial; N16 on C10 equatorial | 13.2 |
| 4 | C1-C2-C3-S4 -110°; C9-C10-O11-C12 76°; C10-O11-C12-F13 -178°; C10-N16-C17-N18 25°; N16-C17-N18-H33 172°; S4 on C5 equatorial; O11 on C10 axial; N16 on C10 equatorial | 16.1 |